Heats of reaction (calculated, gas phase, 298.15 K, machine-learned potential, ±0.7 kcal/mol)

| reaction | heat of reaction (kcal/mol) |
| --- | --- |
| FN1CCOC(S)C1 + chlorine (ClCl) = FN1CCOC(S)C1Cl + hydrogen chloride (Cl) | -26.7 |
| FN1CCOC(S)C1 + chlorine (ClCl) = FN1CC(S)OC(Cl)C1 + hydrogen chloride (Cl) | -29.8 |
| FN1CCOC(c2ccccc2)C1 + nitric acid (O[N+](=O)[O-]) = O=[N+]([O-])c1ccccc1C1CN(F)CCO1 + water (O) | -27.5 |
| FN1CCOC(c2ccccc2)C1 + chlorine (ClCl) = FN1CCOC(c2ccc(Cl)cc2)C1 + hydrogen chloride (Cl) | -28.5 |